Computed reaction energies (gas phase, 298.15 K, from a machine-learned potential, ±2 kJ/mol)

{"reaction": "CBC1CCC1 + [H][H] -> CBCCCC", "type": "opening of the four-membered ring with hydrogen", "heat_of_reaction_kj_per_mol": -150}
{"reaction": "CBC1CCC1 + ClCl -> ClCBC1CCC1 + Cl", "type": "chlorination of a saturated carbon", "heat_of_reaction_kj_per_mol": -113}
{"reaction": "CBC1CCC1 + ClCl -> CBC1CC(Cl)C1 + Cl", "type": "chlorination of a saturated carbon", "heat_of_reaction_kj_per_mol": -137}
{"reaction": "CBC1CCC1 + [H][H] -> CBC(C)CC", "type": "opening of the four-membered ring with hydrogen", "heat_of_reaction_kj_per_mol": -146}